Bond strengths (calculated, gas phase, 298.15 K, some bonds left out, from a machine-learned potential, ±2 kJ/mol):

Cc1ccc(C(O)(C#N)CS)cc1

| bond | radicals formed | bond dissociation enthalpy (kJ/mol) |
| --- | --- | --- |
| C-H | Cc1c[c]c(C(O)(C#N)CS)cc1 + [H] | 472.6 |
| C-H | Cc1[c]cc(C(O)(C#N)CS)cc1 + [H] | 472.6 |
| O-H | Cc1ccc(C([O])(C#N)CS)cc1 + [H] | 461.3 |
| C-C | [CH3] + N#CC(O)(CS)c1cc[c]cc1 | 434.6 |
| C-C | Cc1ccc([C](O)CS)cc1 + [C]#N | 424.9 |
| C-H | Cc1ccc(C(O)(C#N)[CH]S)cc1 + [H] | 405.7 |
| C-C | Cc1cc[c]cc1 + N#C[C](O)CS | 383.3 |
| C-H | [CH2]c1ccc(C(O)(C#N)CS)cc1 + [H] | 383.0 |
| S-H | Cc1ccc(C(O)(C#N)C[S])cc1 + [H] | 370.1 |
| C-S | [CH2]C(O)(C#N)c1ccc(C)cc1 + [SH] | 330.2 |
| C-O | Cc1ccc([C](C#N)CS)cc1 + [OH] | 324.2 |
| C-C | Cc1ccc([C](O)C#N)cc1 + [CH2]S | 268.6 |

O=C1CC(C2CC2)CN1Br

| bond | radicals formed | bond dissociation enthalpy (kJ/mol) |
| --- | --- | --- |
| C-H | O=C1CC(C2[CH]C2)CN1Br + [H] | 456.6 |
| C-H | O=C1CC([C]2CC2)CN1Br + [H] | 447.6 |
| C-C | O=C1C[CH]CN1Br + [CH]1CC1 | 410.3 |
| C-H | O=C1C[C](C2CC2)CN1Br + [H] | 399.7 |
| C-H | O=C1[CH]C(C2CC2)CN1Br + [H] | 399.5 |
| C-H | O=C1CC(C2CC2)[CH]N1Br + [H] | 396.2 |
| Br-N | O=C1CC(C2CC2)C[N]1 + [Br] | 229.1 |

CCC(C)(COC(F)(F)F)n1cnnc1O

| bond | radicals formed | bond dissociation enthalpy (kJ/mol) |
| --- | --- | --- |
| C-F | CCC(C)(CO[C](F)F)n1cnnc1O + [F] | 537.3 |
| C-O | CCC(C)(COC(F)(F)F)n1[c]nnc1 + [OH] | 499.2 |
| C-H | CCC(C)(COC(F)(F)F)n1[c]nnc1O + [H] | 490.9 |
| C-O | CCC(C)(C[O])n1cnnc1O + F[C](F)F | 434.8 |
| C-H | [CH2]C(CC)(COC(F)(F)F)n1cnnc1O + [H] | 433.3 |
| C-H | [CH2]CC(C)(COC(F)(F)F)n1cnnc1O + [H] | 424.3 |
| C-H | CCC(C)([CH]OC(F)(F)F)n1cnnc1O + [H] | 417.7 |
| C-H | C[CH]C(C)(COC(F)(F)F)n1cnnc1O + [H] | 417.3 |
| C-O | [CH2]C(C)(CC)n1cnnc1O + [O]C(F)(F)F | 413.9 |
| C-C | [CH3] + [CH2]C(C)(COC(F)(F)F)n1cnnc1O | 383.4 |
| C-C | CC[C](COC(F)(F)F)n1cnnc1O + [CH3] | 361.3 |
| C-C | [CH2]C + C[C](COC(F)(F)F)n1cnnc1O | 356.7 |
| C-C | CC[C](C)n1cnnc1O + [CH2]OC(F)(F)F | 355.7 |
| O-H | CCC(C)(COC(F)(F)F)n1cnnc1[O] + [H] | 341.4 |
| C-N | CC[C](C)COC(F)(F)F + OC1=NN=C[N]1 | 325.1 |

COC(=O)CC(=O)OCC(C)=O

| bond | radicals formed | bond dissociation enthalpy (kJ/mol) |
| --- | --- | --- |
| C-O | C[O] + CC(=O)COC(=O)C[C]=O | 420.6 |
| C-H | [CH2]OC(=O)CC(=O)OCC(C)=O + [H] | 418.2 |
| C-O | COC(=O)C[C]=O + CC(=O)C[O] | 416.3 |
| C-H | COC(=O)[CH]C(=O)OCC(C)=O + [H] | 404.4 |
| C-H | [CH2]C(=O)COC(=O)CC(=O)OC + [H] | 399.3 |
| C-H | COC(=O)CC(=O)O[CH]C(C)=O + [H] | 382.7 |
| C-C | [CH2]C(=O)OC + CC(=O)CO[C]=O | 372.5 |
| C-O | [CH3] + CC(=O)COC(=O)CC([O])=O | 372.3 |
| C-C | CO[C]=O + [CH2]C(=O)OCC(C)=O | 367.0 |
| C-C | COC(=O)CC(=O)OC[C]=O + [CH3] | 360.9 |
| C-O | COC(=O)CC([O])=O + [CH2]C(C)=O | 349.5 |
| C-C | [CH2]OC(=O)CC(=O)OC + C[C]=O | 344.5 |

COC(=O)c1cccc(S(=O)(=O)NCC(C)=O)c1

| bond | radicals formed | bond dissociation enthalpy (kJ/mol) |
| --- | --- | --- |
| C-H | COC(=O)c1cc[c]c(S(=O)(=O)NCC(C)=O)c1 + [H] | 481.7 |
| C-H | COC(=O)c1[c]c(S(=O)(=O)NCC(C)=O)ccc1 + [H] | 480.5 |
| C-H | COC(=O)c1[c]ccc(S(=O)(=O)NCC(C)=O)c1 + [H] | 477.8 |
| C-H | COC(=O)c1c[c]cc(S(=O)(=O)NCC(C)=O)c1 + [H] | 474.8 |
| C-C | CO[C]=O + CC(=O)CNS(=O)(=O)c1c[c]ccc1 | 453.7 |
| N-H | COC(=O)c1cccc(S(=O)(=O)[N]CC(C)=O)c1 + [H] | 443.6 |
| C-O | C[O] + CC(=O)CNS(=O)(=O)c1cccc([C]=O)c1 | 425.7 |
| C-H | [CH2]OC(=O)c1cccc(S(=O)(=O)NCC(C)=O)c1 + [H] | 416.7 |
| C-H | [CH2]C(=O)CNS(=O)(=O)c1cccc(C(=O)OC)c1 + [H] | 406.7 |
| C-O | [CH3] + CC(=O)CNS(=O)(=O)c1cccc(C([O])=O)c1 | 372.2 |
| C-C | COC(=O)c1cccc(S(=O)(=O)NC[C]=O)c1 + [CH3] | 367.4 |
| C-S | COC(=O)c1c[c]ccc1 + CC(=O)CN[S](=O)=O | 361.0 |
| C-N | COC(=O)c1cccc(S([NH])(=O)=O)c1 + [CH2]C(C)=O | 359.7 |
| C-H | COC(=O)c1cccc(S(=O)(=O)N[CH]C(C)=O)c1 + [H] | 351.4 |
| C-C | [CH2]NS(=O)(=O)c1cccc(C(=O)OC)c1 + C[C]=O | 338.5 |
| N-S | COC(=O)c1cccc([S](=O)=O)c1 + CC(=O)C[NH] | 318.7 |

COC(=O)c1nc(SC)cs1

| bond | radicals formed | bond dissociation enthalpy (kJ/mol) |
| --- | --- | --- |
| C-H | COC(=O)c1nc(SC)[c]s1 + [H] | 498.9 |
| C-C | CO[C]=O + CSc1cs[c]n1 | 434.1 |
| C-O | C[O] + CSc1csc([C]=O)n1 | 417.8 |
| C-H | [CH2]OC(=O)c1nc(SC)cs1 + [H] | 415.7 |
| C-H | [CH2]Sc1csc(C(=O)OC)n1 + [H] | 397.1 |
| C-O | [CH3] + CSc1csc(C([O])=O)n1 | 373.3 |
| C-S | COC(=O)c1n[c]cs1 + C[S] | 371.0 |
| C-S | COC(=O)c1nc([S])cs1 + [CH3] | 286.9 |

CC(C)(C)COC(=O)C(N)S

| bond | radicals formed | bond dissociation enthalpy (kJ/mol) |
| --- | --- | --- |
| C-H | [CH2]C(C)(C)COC(=O)C(N)S + [H] | 430.1 |
| N-H | CC(C)(C)COC(=O)C([NH])S + [H] | 424.4 |
| C-O | CC(C)(C)C[O] + NC(S)[C]=O | 422.5 |
| C-H | CC(C)(C)[CH]OC(=O)C(N)S + [H] | 415.4 |
| C-C | C[C](C)C + [CH2]OC(=O)C(N)S | 374.1 |
| C-C | [CH3] + C[C](C)COC(=O)C(N)S | 371.3 |
| S-H | CC(C)(C)COC(=O)C(N)[S] + [H] | 370.2 |
| C-C | CC(C)(C)CO[C]=O + N[CH]S | 347.8 |
| C-H | CC(C)(C)COC(=O)[C](N)S + [H] | 334.4 |
| C-N | CC(C)(C)COC(=O)[CH]S + [NH2] | 304.9 |
| C-S | CC(C)(C)COC(=O)[CH]N + [SH] | 236.3 |

O=C1CCCCN1Cc1ccccc1

| bond | radicals formed | bond dissociation enthalpy (kJ/mol) |
| --- | --- | --- |
| C-H | O=C1CCCCN1Cc1cc[c]cc1 + [H] | 471.7 |
| C-H | O=C1CCCCN1Cc1c[c]ccc1 + [H] | 470.5 |
| C-H | O=C1CCCCN1Cc1[c]cccc1 + [H] | 470.3 |
| C-H | O=C1CC[CH]CN1Cc1ccccc1 + [H] | 415.8 |
| C-H | O=C1C[CH]CCN1Cc1ccccc1 + [H] | 414.7 |
| C-C | [CH2]N1CCCCC1=O + [c]1ccccc1 | 405.0 |
| C-H | O=C1[CH]CCCN1Cc1ccccc1 + [H] | 391.7 |
| C-H | O=C1CCC[CH]N1Cc1ccccc1 + [H] | 381.5 |
| C-H | O=C1CCCCN1[CH]c1ccccc1 + [H] | 368.4 |
| C-N | O=C1CCCC[N]1 + [CH2]c1ccccc1 | 341.3 |